Conformers of O=[N+]([O-])CS(=O)(=O)NCC1CC1 (calculated, gas phase, atoms numbered as in the SMILES, hydrogens last, ±0.4 kJ/mol)

conformer: shape | relative energy (kJ/mol)
1: O1-N2-C4-S5 -113°; N2-C4-S5-O6 -179°; C4-S5-N8-C9 -63°; S5-N8-C9-C10 -175°; N8-C9-C10-C11 -82° | 0.00
2: O1-N2-C4-S5 121°; N2-C4-S5-O6 -48°; C4-S5-N8-C9 79°; S5-N8-C9-C10 -76°; N8-C9-C10-C11 163° | 0.21
3: O1-N2-C4-S5 -111°; N2-C4-S5-O6 175°; C4-S5-N8-C9 104°; S5-N8-C9-C10 90°; N8-C9-C10-C11 151° | 6.77
4: O1-N2-C4-S5 115°; N2-C4-S5-O6 -179°; C4-S5-N8-C9 63°; S5-N8-C9-C10 143°; N8-C9-C10-C11 29° | 6.93
5: O1-N2-C4-S5 89°; N2-C4-S5-O6 59°; C4-S5-N8-C9 -87°; S5-N8-C9-C10 -94°; N8-C9-C10-C11 -151° | 10.11